Geometry, calculated (isolated molecules, Å, at the energy minimum)

O[C@@H](C[C@@H]1CCCCc2ccncc21)Cn1ncnn1, C14H19N5O:

Rotational constants (GHz): 0.580, 0.227, 0.203

39
O[C@@H](C[C@@H]1CCCCc2ccncc21)Cn1ncnn1
O -3.066 1.035 -0.054
C -1.657 1.172 -0.028
C -0.980 -0.117 -0.479
C 0.552 -0.117 -0.394
C 1.150 -1.400 -0.989
C 0.663 -2.723 -0.406
C 1.011 -2.960 1.059
C 0.322 -2.011 2.043
C 0.936 -0.638 2.104
C 1.446 -0.177 3.315
C 2.061 1.065 3.392
N 2.213 1.869 2.341
C 1.722 1.423 1.183
C 1.067 0.205 0.990
C -1.221 2.399 -0.826
N -1.332 2.156 -2.254
N -2.477 1.847 -2.845
C -2.074 1.617 -4.089
N -0.747 1.773 -4.242
N -0.288 2.110 -3.058
H -3.344 1.040 -0.977
H -1.400 1.374 1.013
H -1.409 -0.913 0.127
H -1.271 -0.329 -1.513
H 0.910 0.690 -1.041
H 0.929 -1.395 -2.059
H 2.237 -1.345 -0.895
H 1.102 -3.528 -0.999
H -0.419 -2.812 -0.535
H 0.724 -3.981 1.318
H 2.093 -2.894 1.197
H 0.372 -2.441 3.044
H -0.740 -1.942 1.793
H 1.371 -0.793 4.202
H 2.455 1.425 4.334
H 1.870 2.078 0.330
H -0.182 2.656 -0.645
H -1.858 3.243 -0.571
H -2.741 1.340 -4.884

O[C@@H](C[C@H]1CCCCc2ccncc21)Cn1ncnn1, C14H19N5O:

Rotational constants (GHz): 0.631, 0.197, 0.172

39
O[C@@H](C[C@H]1CCCCc2ccncc21)Cn1ncnn1
O 1.554 -2.063 -1.298
C 1.669 -1.188 -0.191
C 0.313 -0.841 0.408
C -0.659 -0.203 -0.593
C -2.083 -0.170 0.011
C -2.938 1.015 -0.433
C -2.677 2.262 0.416
C -1.192 2.463 0.745
C -0.334 2.351 -0.480
C 0.234 3.480 -1.062
C 0.979 3.357 -2.226
N 1.180 2.194 -2.847
C 0.622 1.117 -2.289
C -0.132 1.119 -1.114
C 2.631 -1.747 0.854
N 2.055 -2.885 1.551
N 1.592 -3.956 0.922
C 1.111 -4.666 1.936
N 1.273 -4.052 3.121
N 1.871 -2.913 2.856
H 1.351 -2.942 -0.956
H 2.137 -0.283 -0.582
H -0.149 -1.754 0.798
H 0.458 -0.169 1.260
H -0.689 -0.867 -1.459
H -2.021 -0.170 1.103
H -2.574 -1.106 -0.258
H -2.739 1.230 -1.485
H -3.996 0.757 -0.366
H -3.057 3.145 -0.100
H -3.226 2.181 1.357
H -1.046 3.438 1.209
H -0.883 1.716 1.478
H 0.096 4.453 -0.608
H 1.431 4.228 -2.683
H 0.787 0.177 -2.805
H 3.551 -2.069 0.371
H 2.853 -1.013 1.624
H 0.647 -5.627 1.815

O[C@@H](C[C@@H]1CN1)OC(F)(F)F, C5H8F3NO2:

Rotational constants (GHz): 2.106, 0.663, 0.633

19
O[C@@H](C[C@@H]1CN1)OC(F)(F)F
O -0.072 -1.834 -0.064
C -0.632 -0.701 -0.592
C -1.258 0.226 0.439
C -0.373 0.672 1.577
C 1.064 1.001 1.461
N 0.646 -0.283 2.055
O 0.361 0.097 -1.308
C 0.509 -0.187 -2.605
F 0.781 -1.468 -2.841
F 1.502 0.548 -3.082
F -0.594 0.104 -3.315
H 0.374 -1.571 0.765
H -1.381 -1.006 -1.320
H -2.109 -0.313 0.859
H -1.648 1.103 -0.079
H -0.909 1.210 2.349
H 1.457 1.750 2.132
H 1.557 0.913 0.507
H 0.724 -0.262 3.062

O[C@@H](C[C@@H]1SCC[C@@H]1Br)c1cnnnc1, C9H12BrN3OS:

Rotational constants (GHz): 0.749, 0.207, 0.184

27
O[C@@H](C[C@@H]1SCC[C@@H]1Br)c1cnnnc1
O -2.101 0.921 0.018
C -0.791 1.038 0.549
C 0.136 0.246 -0.361
C -0.221 -1.228 -0.399
S -0.017 -2.026 1.237
C 0.633 -3.585 0.547
C 0.350 -3.527 -0.949
C 0.562 -2.088 -1.381
Br 2.480 -1.688 -1.368
C -0.343 2.475 0.618
C -0.826 3.458 -0.227
N -0.388 4.719 -0.180
N 0.536 5.063 0.700
N 1.039 4.181 1.549
C 0.616 2.916 1.513
H -2.728 1.253 0.664
H -0.747 0.611 1.557
H 1.163 0.370 -0.020
H 0.063 0.664 -1.369
H -1.270 -1.320 -0.687
H 1.701 -3.641 0.742
H 0.133 -4.422 1.026
H 0.976 -4.219 -1.508
H -0.698 -3.774 -1.137
H 0.255 -1.897 -2.406
H -1.588 3.250 -0.964
H 1.073 2.253 2.237

O[C@@H](C[C@H]1SCC[C@@H]1Br)c1cnnnc1, C9H12BrN3OS:

Rotational constants (GHz): 0.528, 0.268, 0.232

27
O[C@@H](C[C@H]1SCC[C@@H]1Br)c1cnnnc1
O 0.676 -1.427 -2.771
C 0.678 -1.103 -1.390
C 0.136 0.318 -1.299
C 0.065 0.853 0.118
S 1.721 0.928 0.896
C 1.377 2.474 1.815
C -0.106 2.772 1.612
C -0.432 2.284 0.215
Br -2.342 2.381 -0.149
C -0.169 -2.066 -0.599
C 0.173 -2.517 0.662
N -0.608 -3.343 1.366
N -1.751 -3.758 0.853
N -2.142 -3.380 -0.356
C -1.377 -2.554 -1.071
H 1.097 -2.282 -2.888
H 1.698 -1.124 -0.992
H -0.868 0.327 -1.733
H 0.775 0.960 -1.907
H -0.581 0.222 0.731
H 1.627 2.332 2.863
H 2.003 3.263 1.405
H -0.707 2.213 2.330
H -0.324 3.832 1.734
H 0.040 2.904 -0.545
H 1.093 -2.217 1.150
H -1.752 -2.292 -2.050

O[C@@H](CN[C@@H]1CCCCNCC1)C[C@H]1CC[C@@H]2CCC[C@H]2N1, C18H35N3O:

Rotational constants (GHz): 0.389, 0.152, 0.124

57
O[C@@H](CN[C@@H]1CCCCNCC1)C[C@H]1CC[C@@H]2CCC[C@H]2N1
O -0.932 3.445 0.934
C -1.788 2.409 1.378
C -2.047 1.444 0.218
N -0.802 1.167 -0.486
C -0.970 0.649 -1.849
C -1.756 -0.669 -1.848
C -1.860 -1.401 -3.185
C -2.235 -0.488 -4.359
C -1.127 -0.383 -5.417
N 0.238 -0.212 -4.952
C 0.519 0.857 -4.005
C 0.413 0.558 -2.500
C -1.250 1.782 2.668
C 0.128 1.135 2.610
C 0.773 1.102 4.001
C 2.128 0.391 4.011
C 1.966 -0.981 3.387
C 3.194 -1.832 3.098
C 2.694 -2.860 2.050
C 1.376 -2.282 1.474
C 1.340 -0.855 2.004
N 0.043 -0.200 1.988
H -0.425 3.031 0.217
H -2.745 2.870 1.637
H -2.721 1.938 -0.486
H -2.554 0.547 0.594
H -0.297 0.483 0.077
H -1.542 1.411 -2.387
H -1.292 -1.328 -1.107
H -2.765 -0.459 -1.484
H -0.908 -1.890 -3.399
H -2.589 -2.205 -3.079
H -2.477 0.510 -3.991
H -3.137 -0.846 -4.857
H -1.362 0.444 -6.091
H -1.132 -1.288 -6.026
H 0.622 -1.085 -4.621
H 1.543 1.189 -4.188
H -0.125 1.705 -4.254
H 1.034 1.298 -1.991
H 0.867 -0.419 -2.295
H -1.976 1.050 3.042
H -1.213 2.588 3.404
H 0.767 1.738 1.956
H 0.878 2.126 4.365
H 0.089 0.588 4.688
H 2.850 0.967 3.422
H 2.519 0.329 5.028
H 1.267 -1.567 4.001
H 3.975 -1.200 2.669
H 3.610 -2.306 3.986
H 2.518 -3.829 2.513
H 3.436 -3.013 1.268
H 1.328 -2.330 0.387
H 0.514 -2.827 1.865
H 2.013 -0.234 1.396
H -0.615 -0.764 2.520